Calculated positions (Å) and forces (eV/Å, ±0.009), distorted molecules. Atoms in the order of the SMILES, hydrogens last

C=C/C=C(\C(=O)c1ccc([N+](=O)[O-])cc1)N(C)C

Energy above the relaxed shape: 5.903 eV

32
positions, forces
C -0.832 2.625 -3.620 -8.000 6.544 -13.385
C -0.255 2.017 -2.788 3.925 -7.927 7.951
C -0.486 0.596 -2.429 -3.447 0.303 -7.219
C 0.032 -0.123 -1.519 2.053 -3.750 3.898
C 1.001 0.544 -0.530 -4.238 -2.697 1.225
O 2.008 1.046 -0.809 3.941 2.040 -2.087
C 0.620 0.478 0.906 3.265 0.336 -0.398
C 1.667 0.674 1.803 0.579 0.671 3.055
C 1.389 0.719 3.277 -1.655 -0.610 -5.287
C 0.060 0.445 3.620 0.959 -0.489 -0.947
N -0.257 0.450 4.996 -1.939 0.180 5.866
O 0.637 0.660 5.918 -1.929 -0.532 -3.377
O -1.488 0.258 5.372 3.254 0.433 -1.758
C -0.934 0.093 2.676 4.136 2.081 -0.130
C -0.611 0.245 1.335 -3.558 -1.930 1.735
N -0.314 -1.575 -1.224 5.971 3.822 2.818
C -1.139 -2.109 -2.116 -7.069 -4.615 2.698
C 1.007 -2.422 -0.852 -7.140 -1.820 -2.253
H -0.758 3.719 -4.090 0.330 -2.450 1.793
H -1.471 1.973 -4.363 0.540 1.435 1.539
H 0.472 2.462 -2.290 3.176 1.966 2.800
H -1.133 -0.038 -3.371 1.548 2.005 2.990
H 2.702 0.867 1.406 -1.325 -0.183 0.614
H 2.091 1.111 3.919 1.380 0.272 1.521
H -1.890 0.112 2.971 -3.377 -0.719 1.127
H -1.431 -0.064 0.724 -0.105 0.386 -1.007
H -1.510 -3.180 -1.634 1.327 1.796 -1.157
H -2.214 -1.712 -1.929 1.669 0.226 -1.216
H -0.923 -2.356 -3.086 0.865 0.057 -2.697
H 1.575 -1.858 -0.313 3.278 3.113 3.515
H 1.467 -2.690 -1.725 1.302 -0.616 -2.311
H 0.629 -3.343 -0.373 0.285 0.673 0.088

O=C(O)COC(=O)OCB(O)O

Energy above the relaxed shape: 2.173 eV

19
positions, forces
O 1.642 -2.450 1.122 -0.088 -0.102 -0.066
C 1.743 -2.772 -0.026 0.053 0.233 0.222
O 2.719 -3.563 -0.508 -0.069 0.019 -0.053
C 0.801 -2.384 -1.141 0.488 0.124 -0.155
O -0.207 -1.510 -0.683 -3.412 -5.070 -0.415
C 0.009 -0.339 -0.413 15.090 4.239 -3.262
O 1.345 0.131 -0.688 -5.925 -2.119 1.206
O -0.778 0.443 0.026 -6.182 2.598 2.516
C -0.452 1.808 0.336 0.328 0.327 0.002
B -1.756 2.610 0.713 -0.131 -0.013 0.036
O -1.541 3.873 1.179 0.039 -0.076 -0.038
O -2.971 2.031 0.542 -0.019 -0.007 0.006
H 3.289 -3.786 0.240 -0.037 0.029 -0.024
H 1.376 -1.943 -1.952 -0.082 0.166 0.104
H 0.293 -3.276 -1.499 -0.129 0.061 0.067
H 0.044 2.267 -0.521 0.053 -0.218 -0.004
H 0.271 1.829 1.152 0.007 -0.176 -0.130
H -2.326 4.382 1.381 0.012 -0.007 -0.004
H -3.723 2.571 0.790 0.005 -0.008 -0.009

CC(=O)C/C=C\C(=O)OCC#N

Energy above the relaxed shape: 4.163 eV

21
positions, forces
C 0.633 -2.186 1.914 -2.962 -4.947 -3.199
C 0.360 -0.855 2.122 -4.727 5.417 -3.650
O -0.804 -0.466 2.374 2.187 -0.600 0.913
C 1.291 0.168 1.403 1.710 -1.425 4.943
C 0.730 1.519 1.179 9.307 -2.787 11.742
C 0.090 1.776 0.232 -7.368 2.591 -10.638
C -0.344 0.815 -0.744 -2.149 -7.954 -1.174
O -0.274 -0.513 -0.757 1.066 5.705 0.562
O -1.201 1.315 -1.612 -0.880 0.710 -2.779
C -1.759 0.455 -2.761 1.446 -1.507 2.778
C -0.770 0.164 -3.810 -6.895 2.501 7.023
N 0.024 -0.072 -4.517 6.829 -2.066 -6.373
H 0.722 -2.574 0.819 -0.241 1.592 1.478
H -0.115 -2.877 2.312 -0.413 0.540 0.153
H 1.444 -2.534 2.315 5.187 -1.579 2.370
H 2.016 0.115 2.316 -0.249 1.095 -1.369
H 1.883 -0.296 0.646 -0.154 -0.183 -0.852
H 1.075 2.353 1.839 -0.616 -1.036 -0.223
H -0.313 2.726 0.154 -0.700 1.688 -0.828
H -2.119 -0.538 -2.348 0.555 1.309 -0.278
H -2.579 1.015 -3.086 -0.936 0.937 -0.595

C=C=CC[SiH3]

Energy above the relaxed shape: 3.025 eV

13
positions, forces
C 0.081 -2.765 0.791 9.826 14.373 -2.396
C -0.139 -1.334 0.789 0.403 -8.106 -0.554
C -0.583 -0.165 0.610 -0.952 3.015 4.898
C -0.755 0.669 -0.524 6.274 -3.869 -3.627
Si 0.646 1.856 -0.791 2.167 -1.657 -1.546
H -0.548 -3.335 1.035 -9.052 -8.294 3.008
H 1.153 -2.863 0.984 -0.432 -1.028 -0.220
H -0.800 0.376 1.663 0.521 -0.972 -2.162
H -0.691 0.012 -1.440 -0.521 0.691 0.634
H -1.546 1.178 -0.504 -6.618 3.809 0.036
H 0.579 2.634 -2.072 -0.189 -0.219 0.402
H 2.041 1.120 -0.726 -1.362 0.417 -0.383
H 0.771 2.642 0.321 -0.066 1.841 1.909

C#CCC(=O)OO[N+](=O)[O-]

Energy above the relaxed shape: 0.353 eV

13
positions, forces
C 0.667 -1.140 3.111 4.562 -1.933 6.610
C 0.034 -0.855 2.203 -4.961 1.939 -7.207
C -0.784 -0.512 0.978 0.970 0.949 2.291
C 0.074 -0.283 -0.212 0.225 0.177 -1.003
O 1.241 -0.156 -0.346 0.397 -0.032 0.529
O -0.789 -0.182 -1.301 -0.767 0.143 0.194
O -0.094 0.039 -2.479 0.457 -0.399 -0.588
N 0.296 1.459 -2.588 0.096 0.301 -0.650
O 0.922 1.658 -3.584 -0.090 -0.460 0.186
O -0.088 2.182 -1.739 -0.220 0.366 0.769
H 1.273 -1.381 3.982 -0.563 0.194 -0.813
H -1.538 -1.225 0.763 -0.514 -0.924 -0.161
H -1.347 0.423 1.175 0.408 -0.323 -0.158

COC[C@H]1CC(=O)N1

Energy above the relaxed shape: 0.238 eV

17
positions, forces
C -0.401 1.347 2.442 0.031 0.080 0.067
O 0.347 0.998 1.300 -0.207 -0.966 0.179
C -0.126 -0.253 0.763 -0.607 4.317 -3.830
C 0.697 -0.459 -0.517 -0.137 -0.508 0.616
C 0.121 -1.522 -1.484 0.078 -0.019 -0.051
C -0.038 -0.361 -2.482 -0.056 -0.072 -0.030
O -0.469 -0.236 -3.596 0.035 0.022 0.043
N 0.515 0.518 -1.590 -0.145 -0.007 0.343
H -0.336 0.569 3.209 -0.006 0.042 0.010
H -1.454 1.504 2.189 0.001 -0.001 0.004
H 0.015 2.271 2.834 -0.012 0.006 0.015
H -1.186 -0.070 0.421 0.681 -0.492 0.519
H -0.055 -1.028 1.408 0.315 -2.441 2.190
H 1.742 -0.603 -0.246 0.042 0.007 -0.072
H 0.815 -2.292 -1.806 -0.005 -0.001 -0.017
H -0.822 -1.967 -1.174 -0.001 0.006 -0.006
H 0.642 1.515 -1.616 -0.005 0.026 0.018